# Geometry (calculated, gas phase, Å, at the energy minimum)

## O=C(N[C@@H]1CC[C@@H]2CCOC[C@H]2C1)c1nnc[nH]1, C12H18N4O2

36
C12H18N4O2
H -4.756 -2.083 -0.530
C 0.581 -1.230 0.915
C 1.987 0.762 0.310
H -0.502 1.611 2.573
H 1.808 -2.247 -1.368
C 0.245 0.962 2.113
H 4.436 0.092 -0.805
H 0.277 2.053 0.234
C -5.333 -0.323 -1.620
N -4.604 -1.128 -0.808
N -4.778 0.860 -1.719
H 1.320 -1.573 1.646
C 3.661 0.425 -1.509
H 4.152 0.858 -2.378
H -1.625 0.912 0.345
H 2.716 0.440 1.066
C -2.511 -0.882 0.492
H 3.339 2.270 -0.455
H 2.039 1.822 -1.561
C 2.296 -1.380 -0.924
C -0.420 -0.327 1.639
H 0.547 -0.182 -0.958
H 3.044 -1.738 -0.201
C 2.748 1.430 -0.828
C 0.983 1.686 0.987
H 0.963 0.697 2.892
O -2.575 -2.030 0.913
H 0.059 -2.113 0.544
H 1.489 2.567 1.385
H -0.829 -0.869 2.492
N -3.639 0.833 -0.943
N -1.546 0.004 0.776
H -6.241 -0.625 -2.109
C -3.561 -0.361 -0.413
O 2.942 -0.700 -1.982
C 1.288 -0.493 -0.213

Rotational constants (GHz): 0.774, 0.212, 0.204

## O=C(N[C@@H]1CC[C@@H]2CCS[C@@H]2C1)N[C@@]12CCC[C@@H]1COC2, C16H26N2O2S

47
C16H26N2O2S
C -4.999 -0.805 1.354
H -0.982 1.102 1.366
H -2.834 1.268 3.134
C -4.199 0.448 1.700
H 3.530 1.951 -3.509
H 2.607 -0.574 -3.380
H -6.135 -1.304 -0.449
H -6.782 0.059 0.473
H -3.319 1.974 0.437
C 3.761 1.199 -2.757
H -2.218 -1.562 2.177
H -2.606 -0.911 -0.240
H -0.234 -1.655 0.692
C -5.869 -0.440 0.155
C 5.068 -0.160 -0.103
O 0.793 1.106 -0.336
H -1.209 -0.549 3.199
H 4.533 -1.517 -2.246
C -3.166 0.277 2.814
H 1.915 -1.765 0.046
H 3.246 0.845 0.500
H -4.916 1.213 2.010
H 3.453 -2.610 -1.353
H -3.639 -0.188 3.680
C 2.940 -0.470 -1.225
C -1.308 0.084 1.148
C 2.642 0.172 -2.584
C 3.917 1.787 -1.351
C -3.570 0.913 0.383
H 4.864 2.310 -1.210
H 3.106 2.489 -1.160
C 3.765 0.584 -0.419
H -1.865 0.547 -0.883
H 5.842 0.090 -0.840
H -4.329 -1.625 1.092
H -5.610 -1.132 2.195
C 3.933 -1.633 -1.336
H 4.686 0.706 -3.064
H 1.680 0.676 -2.538
C 0.810 -0.081 -0.055
N -0.111 -0.660 0.790
S -4.890 0.724 -0.863
H 5.455 0.033 0.894
C -1.939 -0.524 2.390
N 1.750 -0.963 -0.542
O 4.759 -1.547 -0.192
C -2.323 0.116 0.007

Rotational constants (GHz): 0.722, 0.112, 0.106

## O=C(N[C@@H]1CC[C@@H]2CCSC[C@@H]2N1)N[C@@H]1C[C@H]2CNC[C@@H]2SCO1, C16H28N4O2S2

52
C16H28N4O2S2
C -5.031 -0.763 -0.449
N 7.110 0.667 0.518
H 6.329 -0.661 1.957
C 4.846 0.613 0.970
N -2.604 -0.583 -0.648
H 6.669 0.798 -1.574
H -5.955 -0.466 -0.958
C -3.578 -0.133 1.528
H 5.943 -1.117 0.283
H -4.774 -0.692 -3.246
C -2.478 0.238 0.550
C -0.065 0.460 0.507
H -3.990 0.749 -1.534
S -3.842 -2.814 -2.646
H 2.275 2.653 -0.839
H 3.392 -0.454 2.126
C -3.882 -1.011 -2.703
O -0.105 1.135 -0.508
H 2.364 3.907 0.415
H -5.726 -0.341 1.556
H 3.563 -1.064 0.487
H -3.507 0.507 2.408
C -4.948 0.003 0.872
H -4.172 -2.619 0.249
H -5.926 -2.504 0.422
S 4.526 3.169 -0.129
H 4.931 1.309 1.804
H -5.141 1.062 0.678
N -1.188 0.034 1.172
H 1.086 -0.155 2.069
H 6.987 2.337 -0.764
C -5.257 -3.033 -1.546
H -3.013 -0.707 -3.288
H 4.453 1.005 -1.145
H -1.094 -0.828 1.684
H -3.415 -1.164 1.851
C 2.742 2.936 0.105
H 7.979 0.207 0.284
C 6.089 -0.268 0.970
H -1.835 -0.338 -1.264
C -5.084 -2.275 -0.238
H -2.542 1.307 0.309
N 1.122 0.046 1.083
H -6.165 -2.712 -2.060
H -5.334 -4.106 -1.372
O 2.401 2.003 1.102
C 2.333 0.662 0.628
H 2.278 0.686 -0.460
C 6.534 1.354 -0.639
C -3.863 -0.331 -1.340
C 5.024 1.439 -0.323
C 3.535 -0.150 1.086

Rotational constants (GHz): 0.503, 0.068, 0.066